Reaction enthalpies from bond strengths, calculated (gas phase, 298.15 K, bond dissociation enthalpies in kJ/mol, from a machine-learned potential, ±2 kJ/mol)

O=Cc1cc2ccccc2[nH]1 + ammonia (N) -> Nc1cccc2cc(C=O)[nH]c12 + hydrogen ([H][H]); broken C-H in O=Cc1cc2ccccc2[nH]1 476.8, N-H in ammonia (N) 448.6; formed C-N in Nc1cccc2cc(C=O)[nH]c12 436.6, H-H in hydrogen ([H][H]) 435.4; ΔH 925.4 - 872.0 = 53.4 kJ/mol

C#CCC(=O)C(=O)COC(C)=O + hydrogen peroxide (OO) -> CC(=O)OCC(=O)O + carboxymethylacetylene (C#CCC(=O)O); broken C-C in C#CCC(=O)C(=O)COC(C)=O 311.1, O-O in hydrogen peroxide (OO) 209.5; formed C-O in CC(=O)OCC(=O)O 457.0, C-O in carboxymethylacetylene (C#CCC(=O)O) 455.9; ΔH 520.6 - 912.9 = -392.3 kJ/mol

Cc1ccc2nc(C3CC3)[nH]c2c1 + hydrogen peroxide (OO) -> Oc1ccc2nc(C3CC3)[nH]c2c1 + methanol (CO); broken C-C in Cc1ccc2nc(C3CC3)[nH]c2c1 431.8, O-O in hydrogen peroxide (OO) 209.5; formed C-O in Oc1ccc2nc(C3CC3)[nH]c2c1 461.6, C-O in methanol (CO) 384.1; ΔH 641.3 - 845.7 = -204.4 kJ/mol

C=CCOc1cccc(OC)c1 + ammonia (N) -> C=CN + COc1cccc(OC)c1; broken C-C in C=CCOc1cccc(OC)c1 409.7, N-H in ammonia (N) 448.6; formed C-N in C=CN 427.3, C-H in COc1cccc(OC)c1 408.4; ΔH 858.3 - 835.7 = 22.6 kJ/mol